## Electron affinities of radicals, calculated (gas phase, 298.15 K, ±0.02 eV)

{"radical": "[O]C1CN(C(F)(F)F)CCO1", "anion": "[O-]C1CN(C(F)(F)F)CCO1", "electron_affinity_ev": 2.825}
{"radical": "[CH2]C(=O)Nc1ccc(O)cn1", "anion": "[CH2-]C(=O)Nc1ccc(O)cn1", "electron_affinity_ev": 1.966}
{"radical": "CC(=O)[N]c1ccc(O)cn1", "anion": "CC(=O)[N-]c1ccc(O)cn1", "electron_affinity_ev": 2.759}
{"radical": "CC(=O)Nc1ccc([O])cn1", "anion": "CC(=O)Nc1ccc([O-])cn1", "electron_affinity_ev": 2.473}
{"radical": "[NH]CC1CNC1=O", "anion": "[NH-]CC1CNC1=O", "electron_affinity_ev": 1.151}
{"radical": "NC[C]1CNC1=O", "anion": "NC[C-]1CNC1=O", "electron_affinity_ev": 1.738}
{"radical": "NCC1C[N]C1=O", "anion": "NCC1C[N-]C1=O", "electron_affinity_ev": 2.843}